# Tautomeric equilibria (calculated, isolated molecules, 298.15 K, ±0.5 kcal/mol)

{"tautomer_a": "C=C(O)Oc1coc(S(C)(=O)=O)n1", "tautomer_b": "CC(=O)Oc1coc(S(C)(=O)=O)n1", "delta_h_a_to_b_kcal_per_mol": -28.2, "delta_g_a_to_b_kcal_per_mol": -28.5}
{"tautomer_a": "C#CC1CCCC1N=C(C)O", "tautomer_b": "C#CC1CCCC1NC(C)=O", "delta_h_a_to_b_kcal_per_mol": -12.8, "delta_g_a_to_b_kcal_per_mol": -13.3}
{"tautomer_a": "C#CC1CCCC1NC(=C)O", "tautomer_b": "C#CC1CCCC1NC(C)=O", "delta_h_a_to_b_kcal_per_mol": -24.8, "delta_g_a_to_b_kcal_per_mol": -26.2}
{"tautomer_a": "CC(C)(C)C=C(O)C=CCCl", "tautomer_b": "CC(C)(C)CC(=O)C=CCCl", "delta_h_a_to_b_kcal_per_mol": -9.9, "delta_g_a_to_b_kcal_per_mol": -9.7}
{"tautomer_a": "COC(O)=CC(O)=CC=S", "tautomer_b": "COC(=O)CC(=O)C=CS", "delta_h_a_to_b_kcal_per_mol": -11.9, "delta_g_a_to_b_kcal_per_mol": -13.6}
{"tautomer_a": "COC(=O)C=C(O)CC=S", "tautomer_b": "COC(=O)CC(=O)C=CS", "delta_h_a_to_b_kcal_per_mol": -3.5, "delta_g_a_to_b_kcal_per_mol": -3.8}
{"tautomer_a": "COC(=O)CC(O)=CC=S", "tautomer_b": "COC(=O)CC(=O)C=CS", "delta_h_a_to_b_kcal_per_mol": -0.8, "delta_g_a_to_b_kcal_per_mol": -1.2}
{"tautomer_a": "COC(O)=CC(=O)CC=S", "tautomer_b": "COC(=O)CC(=O)C=CS", "delta_h_a_to_b_kcal_per_mol": -12.7, "delta_g_a_to_b_kcal_per_mol": -13.4}
{"tautomer_a": "N#CC1=CC(F)C(=O)O1", "tautomer_b": "N#Cc1cc(F)c(O)o1", "delta_h_a_to_b_kcal_per_mol": 7.5, "delta_g_a_to_b_kcal_per_mol": 7.6}